Geometry (calculated, isolated molecules, Å, at the energy minimum):

C=C/C=C/C(=O)CC(=O)O, C7H8O3

Rotational constants (GHz): 3.062, 0.564, 0.477

18
C7H8O3
C 1.38 -0.52 3.37
C 0.38 -0.90 2.57
C 0.23 -0.39 1.22
C -0.78 -0.75 0.40
C -0.95 -0.25 -0.97
O -1.91 -0.65 -1.63
C 0.06 0.73 -1.52
C -0.11 1.25 -2.95
O 0.68 2.03 -3.39
O -1.15 0.82 -3.65
H 2.13 0.19 3.04
H 1.48 -0.91 4.38
H -0.36 -1.60 2.92
H 0.98 0.31 0.88
H -1.53 -1.45 0.73
H 0.09 1.61 -0.87
H 1.05 0.29 -1.47
H -1.66 0.19 -3.09

C=C/C=C/C(=O)COC, C7H10O2

Rotational constants (GHz): 3.468, 0.684, 0.575

19
C7H10O2
C -2.06 -3.09 2.05
C -1.79 -2.06 1.24
C -0.47 -1.48 1.13
C -0.17 -0.44 0.32
C 1.20 0.08 0.26
O 2.12 -0.38 0.92
C 1.49 1.26 -0.65
O 0.34 1.68 -1.34
C 0.62 2.77 -2.18
H -3.06 -3.51 2.12
H -1.29 -3.55 2.65
H -2.58 -1.61 0.65
H 0.33 -1.91 1.72
H -0.93 0.03 -0.29
H 1.90 2.07 -0.03
H 2.28 0.95 -1.35
H 1.36 2.51 -2.94
H 1.00 3.63 -1.61
H -0.31 3.05 -2.67

C=C/C=C\C(=O)COC, C7H10O2

Rotational constants (GHz): 3.652, 0.788, 0.715

19
C7H10O2
C 2.03 1.55 -2.82
C 1.42 1.29 -1.65
C 0.16 0.58 -1.61
C -0.57 0.25 -0.53
C -0.22 0.57 0.87
O 0.72 1.26 1.21
C -1.17 0.02 1.94
O -1.78 -1.20 1.61
C -0.85 -2.27 1.64
H 1.59 1.24 -3.76
H 2.97 2.08 -2.86
H 1.86 1.61 -0.72
H -0.23 0.28 -2.58
H -1.49 -0.31 -0.66
H -0.60 -0.04 2.88
H -1.97 0.75 2.07
H -0.39 -2.35 2.63
H -1.40 -3.18 1.43
H -0.06 -2.14 0.90

C=C/C=C\C(=O)Cc1ccccc1, C12H12O

Rotational constants (GHz): 1.709, 0.377, 0.365

25
C12H12O
C 2.35 0.62 -4.20
C 1.65 0.02 -3.23
C 1.92 0.29 -1.83
C 1.31 -0.24 -0.75
C 0.22 -1.24 -0.77
O -0.33 -1.63 -1.78
C -0.22 -1.74 0.60
C -0.86 -0.63 1.39
C -2.03 -0.03 0.93
C -2.63 1.00 1.64
C -2.06 1.46 2.82
C -0.89 0.87 3.29
C -0.29 -0.16 2.58
H 3.13 1.33 -3.96
H 2.15 0.43 -5.24
H 0.86 -0.68 -3.46
H 2.72 1.00 -1.64
H 1.64 0.08 0.23
H -0.92 -2.56 0.44
H 0.65 -2.12 1.13
H -2.48 -0.39 0.00
H -3.54 1.45 1.26
H -2.52 2.27 3.37
H -0.44 1.22 4.21
H 0.62 -0.62 2.95

C=C/C=C/C(=O)Cl, C5H5ClO

Rotational constants (GHz): 4.748, 1.061, 0.867

12
C5H5ClO
C -0.35 -0.91 -2.25
C -0.75 -0.33 -1.11
C 0.17 -0.04 -0.03
C -0.22 0.53 1.12
C 0.66 0.85 2.25
O 0.31 1.36 3.27
Cl 2.38 0.40 2.04
H 0.68 -1.19 -2.40
H -1.04 -1.12 -3.05
H -1.79 -0.06 -0.97
H 1.21 -0.32 -0.16
H -1.25 0.82 1.29